Calculated enthalpies of isomers (isolated molecules, 298.15 K)

**C4H8F3NO2 (±1.9 kJ/mol)**

isomer: enthalpy above the lowest of these (kJ/mol)
- NCC[C@H](O)OC(F)(F)F: 0
- N[C@H](CCO)OC(F)(F)F: 7
- CO[C@](N)(O)CC(F)(F)F: 17
- NC[C@H](O)COC(F)(F)F: 31
- N[C@H](CO)COC(F)(F)F: 33

**C13H16OS (±1 kJ/mol)**

- CS[C@H]1CC[C@@H](c2ccc(C)cc2)C1=O: 0
- CS[C@H]1CC[C@H](c2ccc(C)cc2)C1=O: 6

**C6H10FNO (±0.8 kJ/mol)**

- C=C[C@H](CF)N/C=C\O: 0
- C=C[C@H](CF)N/C=C/O: 18

**C6H7ClO4 (±2 kJ/mol)**

- COC(=O)[C@H]1C[C@H](Cl)OC1=O: 0
- O=C(O)CC(=O)C(=O)CCCl: 19
- O=C(CCl)CCC(=O)C(=O)O: 22
- COC(=O)[C@H]1C[C@H](Cl)C(=O)O1: 24
- COC(=O)/C=C/C(=O)OCCl: 71

**C16H15Cl (±1.1 kJ/mol)**

- Cc1ccc([C@H]2C[C@@H]2c2ccc(Cl)cc2)cc1: 0
- Cc1ccc([C@H]2C[C@H]2c2ccc(Cl)cc2)cc1: 4

**C11H12O3 (±3 kJ/mol)**

- O=C1O[C@H](O)C[C@H]1Cc1ccccc1: 0
- CO[C@H]1C[C@H](c2ccccc2)C(=O)O1: 50
- CO[C@H]1C[C@H](c2ccccc2)OC1=O: 84
- O=C1[C@H](Oc2ccccc2)CC[C@H]1O: 118
- O=C1[C@H](c2ccco2)CC[C@H]1[C@H]1CO1: 240